Bond strengths of CN(C)C(N)CCCl (computed, gas phase, 298.15 K, ±0.5 kcal/mol)

{"bond": "C-N", "radicals_formed": "C[N]C + N[CH]CCCl", "bond_dissociation_enthalpy_kcal_per_mol": 74.8}
{"bond": "C-N", "radicals_formed": "[CH3] (methyl radical) + C[N]C(N)CCCl", "bond_dissociation_enthalpy_kcal_per_mol": 77.8}
{"bond": "C-N", "radicals_formed": "CN(C)[CH]CCCl + [NH2] (amino radical)", "bond_dissociation_enthalpy_kcal_per_mol": 81.0}
{"bond": "C-C", "radicals_formed": "CN(C)[CH]N + [CH2]CCl", "bond_dissociation_enthalpy_kcal_per_mol": 82.4}
{"bond": "C-Cl", "radicals_formed": "[CH2]CC(N)N(C)C + [Cl] (chlorine atom)", "bond_dissociation_enthalpy_kcal_per_mol": 85.2}
{"bond": "C-C", "radicals_formed": "[CH2]C(N)N(C)C + [CH2]Cl", "bond_dissociation_enthalpy_kcal_per_mol": 89.2}
{"bond": "C-H", "radicals_formed": "CN(C)[C](N)CCCl + [H] (hydrogen atom)", "bond_dissociation_enthalpy_kcal_per_mol": 92.5}
{"bond": "C-H", "radicals_formed": "[CH2]N(C)C(N)CCCl + [H] (hydrogen atom)", "bond_dissociation_enthalpy_kcal_per_mol": 93.1}
{"bond": "C-H", "radicals_formed": "CN(C)C(N)C[CH]Cl + [H] (hydrogen atom)", "bond_dissociation_enthalpy_kcal_per_mol": 97.7}
{"bond": "C-H", "radicals_formed": "CN(C)C(N)[CH]CCl + [H] (hydrogen atom)", "bond_dissociation_enthalpy_kcal_per_mol": 98.5}
{"bond": "N-H", "radicals_formed": "CN(C)C([NH])CCCl + [H] (hydrogen atom)", "bond_dissociation_enthalpy_kcal_per_mol": 100.7}